## Geometry and vibrations, calculated (gas phase, Å, at the energy minimum)

### C(=N/c1cnn[nH]1)/[C@@H]1CSC[C@H]1Sc1nnc[nH]1, C9H11N7S2

Harmonic vibrations (cm^-1): 12, 37, 62, 66, 82, 89, 124, 135, 176, 218, 257, 292, 305, 311, 356, 411, 465, 495, 514, 566, 576, 625, 651, 656, 702, 718, 724, 746, 754, 763, 812, 833, 858, 869, 902, 961, 964, 983, 989, 1009, 1041, 1048, 1054, 1067, 1072, 1087, 1127, 1140, 1178, 1211, 1214, 1217, 1230, 1248, 1260, 1314, 1317, 1326, 1330, 1351, 1375, 1412, 1418, 1443, 1478, 1484, 1490, 1534, 1597, 1707, 3049, 3066, 3078, 3088, 3109, 3124, 3149, 3281, 3286, 3514, 3649
Zero-point energy: 136.1 kcal/mol
Entropy at 298.15 K (vibrations below 60 cm^-1 counted as 60): 534.1 J/(mol K)
Rotational constants (GHz): 0.497, 0.334, 0.251

29
C(=N/c1cnn[nH]1)/[C@@H]1CSC[C@H]1Sc1nnc[nH]1
N 1.385 2.778 -1.401
S -1.822 -2.342 2.297
C 1.630 -1.002 -0.648
N 1.205 -2.178 -1.048
H -1.733 2.397 -1.943
C -0.422 2.400 -0.152
N 1.812 -0.176 -1.717
H 0.177 -2.898 1.066
H -3.063 -0.786 0.956
H -0.609 -0.074 -0.168
N 1.090 -2.124 -2.422
H 0.277 -0.322 2.667
H -2.061 -1.851 -0.042
C -1.373 1.066 1.459
C 0.234 -0.827 1.700
H 0.505 -2.685 2.804
N -1.154 2.247 1.026
C -0.766 2.480 -1.484
H 1.536 2.580 0.634
N 0.363 2.701 -2.207
H 1.496 -0.563 -3.804
H 2.044 0.810 -1.705
H -1.940 0.992 2.386
C -0.051 -2.306 1.950
C 1.463 -0.926 -2.792
S 1.890 -0.504 1.007
N 0.907 2.609 -0.150
C -2.086 -1.259 0.871
C -0.933 -0.235 0.860

### C(=N\c1cnn[nH]1)/[C@@H]1CSC[C@@H]1Sc1nnc[nH]1, C9H11N7S2

Harmonic vibrations (cm^-1): 26, 46, 65, 74, 81, 95, 102, 131, 149, 187, 250, 291, 307, 310, 333, 390, 444, 490, 527, 566, 587, 600, 677, 680, 686, 700, 719, 748, 760, 796, 811, 846, 854, 876, 920, 962, 965, 983, 986, 1011, 1016, 1046, 1072, 1076, 1095, 1111, 1118, 1134, 1160, 1173, 1208, 1214, 1232, 1247, 1262, 1283, 1311, 1322, 1326, 1346, 1388, 1399, 1410, 1460, 1479, 1486, 1496, 1531, 1610, 1691, 3060, 3063, 3068, 3073, 3092, 3133, 3134, 3280, 3284, 3475, 3662
Zero-point energy: 135.9 kcal/mol
Entropy at 298.15 K (vibrations below 60 cm^-1 counted as 60): 540.3 J/(mol K)
Rotational constants (GHz): 0.468, 0.262, 0.178

29
C(=N\c1cnn[nH]1)/[C@@H]1CSC[C@@H]1Sc1nnc[nH]1
C -2.488 2.800 -2.026
N -3.789 2.002 -0.484
C -0.167 0.211 -1.245
N -2.610 1.369 -0.424
H 1.478 -1.255 -3.227
H 1.869 0.190 0.746
C 1.386 -1.527 -2.179
H 0.826 -1.365 3.821
N -0.443 1.421 -1.543
C 1.806 -0.668 0.078
H 3.582 -1.822 0.611
H 0.533 -2.193 -2.058
S 0.797 -1.956 0.920
C 3.171 -1.264 -0.226
H -2.391 0.733 0.338
N 0.084 -0.894 3.334
C -0.878 -0.080 3.836
H -0.969 0.177 4.876
C -0.162 -0.966 1.994
N -1.666 0.335 2.880
C 1.239 -0.285 -1.297
H 1.864 0.522 -1.684
C -1.757 1.842 -1.366
N -3.726 2.856 -1.471
H 3.862 -0.471 -0.509
N -1.217 -0.236 1.709
H -0.929 -0.504 -0.928
S 2.893 -2.396 -1.622
H -2.199 3.422 -2.853